# Tautomers, calculated (gas phase, 298.15 K, from a machine-learned potential, ±1.7 kJ/mol)

tautomer A: tautomer B | ΔH (A to B) (kJ/mol) | ΔG (A to B) (kJ/mol) | B at equilibrium (%)
- CNC(=O)C(N)N(C)C: CN=C(O)C(N)N(C)C | 51.6 | 53.3 | <1
- CNC(=O)C(N)N(C)C: CNC(O)C(=N)N(C)C | 66.1 | 66.1 | <1
- CNC(=O)C(N)N(C)C: CNC(O)=C(N)N(C)C | 111.4 | 111.2 | <1
- CNC(=O)C(N)NC(C)=O: CNC(O)=C(N)N=C(C)O | 148.0 | 155.2 | <1
- CNC(=O)C(N)NC(C)=O: C=C(O)N=C(N)C(O)NC | 160.7 | 167.7 | <1
- CNC(=O)C(N)NC(C)=O: CNC(O)C(=N)N=C(C)O | 105.0 | 111.7 | <1
- CNC(=O)C(N)NC(C)=O: C=C(O)NC(N)=C(O)NC | 213.2 | 217.5 | <1
- CNC(=O)C(N)O: CNC(O)=C(N)O | 125.4 | 125.7 | <1
- CNC(=O)C(N)O: CNC(O)C(=N)O | 59.0 | 64.1 | <1
- CNC(=O)C(N)O: CN=C(O)C(N)O | 54.6 | 56.1 | <1
- CNC(=O)C(N)O: CNC(O)C(N)=O | 7.5 | 11.0 | 1